Deprotonation enthalpies, calculated (isolated molecules, 298.15 K, ±0.5 kcal/mol):

CC#CPCOC(C)=O:

ion formed: atom, deprotonation enthalpy (kcal/mol)
[CH2-]C(=O)OCPC#CC: C, 367.4

CC(=O)CCP:

CC(=O)[CH-]CP: C, 360.5
[CH2-]C(=O)CCP: C, 363.4

CC(=O)CCPC#N:

CC(=O)[CH-]CPC#N: C, 345.4